Bond strengths (computed, gas phase, 298.15 K, ±0.6 kcal/mol)

**Cc1ccc(CN=COC(F)(F)F)cc1**

bond: radicals formed | bond dissociation enthalpy (kcal/mol)
C-F: Cc1ccc(CN=CO[C](F)F)cc1 + [F] | 126.5
C-H: Cc1[c]cc(CN=COC(F)(F)F)cc1 + [H] | 112.5
C-H: Cc1c[c]c(CN=COC(F)(F)F)cc1 + [H] | 112.3
C-C: [CH3] + FC(F)(F)OC=NCc1cc[c]cc1 | 103.5
C-O: [CH]=NCc1ccc(C)cc1 + [O]C(F)(F)F | 102.3
C-H: Cc1ccc(CN=[C]OC(F)(F)F)cc1 + [H] | 101.8
C-C: Cc1cc[c]cc1 + [CH2]N=COC(F)(F)F | 91.3
C-H: [CH2]c1ccc(CN=COC(F)(F)F)cc1 + [H] | 89.5
C-O: Cc1ccc(CN=C[O])cc1 + F[C](F)F | 87.1
C-H: Cc1ccc([CH]N=COC(F)(F)F)cc1 + [H] | 77.4
C-N: [CH2]c1ccc(C)cc1 + [N]=COC(F)(F)F | 70.4

**C#CCOCc1ccc(C(F)(F)F)cc1**

C-H: [C]#CCOCc1ccc(C(F)(F)F)cc1 + [H] | 133.0
C-C: [C]#C + [CH2]OCc1ccc(C(F)(F)F)cc1 | 120.3
C-F: C#CCOCc1ccc([C](F)F)cc1 + [F] | 119.0
C-H: C#CCOCc1c[c]c(C(F)(F)F)cc1 + [H] | 114.1
C-H: C#CCOCc1[c]cc(C(F)(F)F)cc1 + [H] | 113.6
C-C: C#CCOCc1cc[c]cc1 + F[C](F)F | 110.5
C-C: C#CCO[CH2] + FC(F)(F)c1cc[c]cc1 | 100.7
C-H: C#C[CH]OCc1ccc(C(F)(F)F)cc1 + [H] | 86.2
C-H: C#CCO[CH]c1ccc(C(F)(F)F)cc1 + [H] | 83.8
C-O: C#CC[O] + [CH2]c1ccc(C(F)(F)F)cc1 | 74.4
C-O: C#C[CH2] + [O]Cc1ccc(C(F)(F)F)cc1 | 72.7